## Electron affinities of radicals (computed, gas phase, 298.15 K, machine-learned potential, ±0.02 eV)

| radical | anion | electron affinity (eV) |
| --- | --- | --- |
| [CH2]C(=O)N=CCCO | [CH2-]C(=O)N=CCCO | 2.342 |
| CC(=O)N=CCC[O] | CC(=O)N=CCC[O-] | 2.546 |
| [CH2]C(=O)N=CCCl | [CH2-]C(=O)N=CCCl | 2.310 |
| [CH2]C(=O)N=CCN | [CH2-]C(=O)N=CCN | 2.134 |
| [CH2]C(=O)N=CCO | [CH2-]C(=O)N=CCO | 2.333 |
| [CH2]C(=O)N=CCl | [CH2-]C(=O)N=CCl | 2.430 |
| [CH2]C(=O)N=CN(C)C | [CH2-]C(=O)N=CN(C)C | 1.677 |
| [CH2]C(=O)N=COC(C)=O | [CH2-]C(=O)N=COC(C)=O | 2.271 |
| [CH2]C(=O)OC=NC(C)=O | [CH2-]C(=O)OC=NC(C)=O | 2.761 |
| [CH2]C(=O)N=COc1ccccc1 | [CH2-]C(=O)N=COc1ccccc1 | 2.166 |
| [CH2]C(=O)N=Cc1ccc(C(F)(F)F)cc1 | [CH2-]C(=O)N=Cc1ccc(C(F)(F)F)cc1 | 2.455 |
| [CH2]C(=O)N=Cc1ccccc1 | [CH2-]C(=O)N=Cc1ccccc1 | 2.199 |
| [CH2]C(=O)N=Cc1ccco1 | [CH2-]C(=O)N=Cc1ccco1 | 2.211 |